## Electron affinities of radicals (calculated, gas phase, 298.15 K, machine-learned potential, ±0.5 kcal/mol)

{"radical": "C=CCN1C[C]1C(=O)OC", "anion": "C=CCN1C[C-]1C(=O)OC", "electron_affinity_kcal_per_mol": 36.7}